## Reaction enthalpies from bond strengths, computed (gas phase, 298.15 K, bond dissociation enthalpies in kJ/mol, from a machine-learned potential, ±2 kJ/mol)

Fc1ccnc(Cc2ccccc2)c1 + CCl -> C + Fc1ccnc(Cc2ccccc2)c1Cl: ΔH -9.4 kJ/mol
  broken: H-C in Fc1ccnc(Cc2ccccc2)c1 483.0, C-Cl in CCl 349.7
  formed: H-C in C 438.0, C-Cl in Fc1ccnc(Cc2ccccc2)c1Cl 404.1

N#Cc1cc(F)ccn1 + C -> Cc1ccnc(C#N)c1 + F: ΔH -43.6 kJ/mol
  broken: C-F in N#Cc1cc(F)ccn1 526.9, C-H in C 438.0
  formed: C-C in Cc1ccnc(C#N)c1 438.2, F-H in F 570.3

N#Cc1cc(S)ccn1 + O -> N#Cc1cc(O)ccn1 + S: ΔH 11.5 kJ/mol
  broken: C-S in N#Cc1cc(S)ccn1 369.3, O-H in O 496.4
  formed: C-O in N#Cc1cc(O)ccn1 473.7, S-H in S 380.5